Enthalpies of homolysis (calculated, isolated molecules, 298.15 K, ±0.5 kcal/mol):

C#CCC(C)(C)C(C)=O:

bond: radicals formed, enthalpy of homolysis (kcal/mol)
- C-C: C#C[CH2] + C[C](C)C(C)=O, 67.1
- C-C: C#CC[C](C)C(C)=O + [CH3], 79.5
- C-C: C#CC[C](C)C + C[C]=O, 80.7
- C-C: C#CCC(C)(C)[C]=O + [CH3], 83.3
- C-H: C#C[CH]C(C)(C)C(C)=O + [H], 89.7
- C-H: C#CCC(C)(C)C([CH2])=O + [H], 96.0
- C-H: C#CCC([CH2])(C)C(C)=O + [H], 101.9
- C-C: [C]#C + [CH2]C(C)(C)C(C)=O, 125.7
- C-H: [C]#CCC(C)(C)C(C)=O + [H], 133.1

C#CCC(C)(C)C1CC1:

- C-C: C#C[CH2] + C[C](C)C1CC1, 74.7
- C-C: C#CC[C](C)C1CC1 + [CH3], 86.3
- C-H: C#C[CH]C(C)(C)C1CC1 + [H], 90.1
- C-C: C#CC[C](C)C + [CH]1CC1, 96.2
- C-H: C#CCC([CH2])(C)C1CC1 + [H], 102.1
- C-H: C#CCC(C)(C)[C]1CC1 + [H], 105.5
- C-H: C#CCC(C)(C)C1[CH]C1 + [H], 108.3
- C-C: [C]#C + [CH2]C(C)(C)C1CC1, 126.7
- C-H: [C]#CCC(C)(C)C1CC1 + [H], 133.1